# Bonds broken and formed (computed, isolated molecules, 298.15 K, bond dissociation enthalpies in kJ/mol, ±2 kJ/mol)

N#CCCC=CBr + hydrogen chloride, Cl -> N#CCCl + CC=CBr; broken C-C in N#CCCC=CBr 282.3, Cl-H in hydrogen chloride, Cl 431.1; formed C-Cl in N#CCCl 297.3, C-H in CC=CBr 362.2; ΔH 713.4 - 659.5 = 53.9 kJ/mol

NC(=O)CC=CC(=O)O + ammonia, N -> NCC(N)=O + acrylic acid, C=CC(=O)O; broken C-C in NC(=O)CC=CC(=O)O 421.2, N-H in ammonia, N 448.6; formed C-N in NCC(N)=O 352.4, C-H in acrylic acid, C=CC(=O)O 469.2; ΔH 869.8 - 821.6 = 48.2 kJ/mol

NC(=O)CC=CC=O + hydrogen sulfide, S -> O=CC=CS + acetamide, CC(N)=O; broken C-C in NC(=O)CC=CC=O 413.5, S-H in hydrogen sulfide, S 380.5; formed C-S in O=CC=CS 374.9, C-H in acetamide, CC(N)=O 412.2; ΔH 794.0 - 787.1 = 6.9 kJ/mol